**Bond dissociation enthalpies, calculated (gas phase, 298.15 K, ±0.5 kcal/mol)**

**CC1CC(O)CCC1=O**

bond,radicals formed,bond dissociation enthalpy (kcal/mol)
O-H,CC1CC([O])CCC1=O + [H],106.3
C-H,[CH2]C1CC(O)CCC1=O + [H],102.0
C-H,CC1CC(O)[CH]CC1=O + [H],99.1
C-H,CC1[CH]C(O)CCC1=O + [H],99.1
C-O,CC1C[CH]CCC1=O + [OH],95.9
C-H,CC1C[C](O)CCC1=O + [H],94.8
C-H,CC1CC(O)C[CH]C1=O + [H],92.2
C-H,C[C]1CC(O)CCC1=O + [H],87.9
C-C,[CH3] + O=C1[CH]CC(O)CC1,82.2

**CC1CC(S(C)(=O)=O)CCC1=O**

bond,radicals formed,bond dissociation enthalpy (kcal/mol)
C-H,[CH2]S(=O)(=O)C1CCC(=O)C(C)C1 + [H],104.3
C-H,[CH2]C1CC(S(C)(=O)=O)CCC1=O + [H],102.7
C-H,CC1C[C](S(C)(=O)=O)CCC1=O + [H],97.1
C-H,CC1[CH]C(S(C)(=O)=O)CCC1=O + [H],96.8
C-H,CC1CC(S(C)(=O)=O)[CH]CC1=O + [H],96.6
C-H,CC1CC(S(C)(=O)=O)C[CH]C1=O + [H],91.9
C-H,C[C]1CC(S(C)(=O)=O)CCC1=O + [H],87.6
C-C,[CH3] + CS(=O)(=O)C1C[CH]C(=O)CC1,81.9
C-S,CC1C[CH]CCC1=O + C[S](=O)=O,71.0
C-S,CC1CC([S](=O)=O)CCC1=O + [CH3],70.9

**CC1CC([N+](=O)[O-])CCC1=O**

bond,radicals formed,bond dissociation enthalpy (kcal/mol)
C-H,[CH2]C1CC([N+](=O)[O-])CCC1=O + [H],101.9
C-H,CC1[CH]C([N+](=O)[O-])CCC1=O + [H],99.0
C-H,CC1CC([N+](=O)[O-])[CH]CC1=O + [H],98.2
C-H,CC1C[C]([N+](=O)[O-])CCC1=O + [H],95.0
C-H,CC1CC([N+](=O)[O-])C[CH]C1=O + [H],92.0
C-H,C[C]1CC([N+](=O)[O-])CCC1=O + [H],87.5
C-C,[CH3] + O=C1[CH]CC([N+](=O)[O-])CC1,81.9
C-N,CC1C[CH]CCC1=O + O=[N+][O-],61.3

**CC1CCC(=O)C(C(F)(F)F)C1**

bond,radicals formed,bond dissociation enthalpy (kcal/mol)
C-F,CC1CCC(=O)C([C](F)F)C1 + [F],126.5
C-H,[CH2]C1CCC(=O)C(C(F)(F)F)C1 + [H],102.2
C-H,CC1[CH]C(C(F)(F)F)C(=O)CC1 + [H],99.5
C-H,CC1[CH]CC(=O)C(C(F)(F)F)C1 + [H],99.3
C-H,C[C]1CCC(=O)C(C(F)(F)F)C1 + [H],97.7
C-H,CC1CCC(=O)[C](C(F)(F)F)C1 + [H],93.8
C-H,CC1C[CH]C(=O)C(C(F)(F)F)C1 + [H],91.8
C-C,[CH3] + O=C1CC[CH]CC1C(F)(F)F,89.8
C-C,CC1C[CH]C(=O)CC1 + F[C](F)F,88.7

**CC1CCC(=O)C(C(N)=O)C1**

bond,radicals formed,bond dissociation enthalpy (kcal/mol)
N-H,CC1CCC(=O)C(C([NH])=O)C1 + [H],113.4
C-H,[CH2]C1CCC(=O)C(C(N)=O)C1 + [H],102.1
C-N,CC1CCC(=O)C([C]=O)C1 + [NH2],100.7
C-H,CC1[CH]C(C(N)=O)C(=O)CC1 + [H],99.5
C-H,CC1[CH]CC(=O)C(C(N)=O)C1 + [H],99.2
C-H,C[C]1CCC(=O)C(C(N)=O)C1 + [H],97.6
C-C,[CH3] + NC(=O)C1C[CH]CCC1=O,89.7
C-H,CC1C[CH]C(=O)C(C(N)=O)C1 + [H],89.5
C-H,CC1CCC(=O)[C](C(N)=O)C1 + [H],86.3
C-C,CC1C[CH]C(=O)CC1 + N[C]=O,79.4

**CC1CCC(=O)C(C)C1**

bond,radicals formed,bond dissociation enthalpy (kcal/mol)
C-H,[CH2]C1CCC(=O)C(C)C1 + [H],102.2
C-H,[CH2]C1CC(C)CCC1=O + [H],102.0
C-H,CC1[CH]C(C)C(=O)CC1 + [H],99.0
C-H,CC1[CH]CC(=O)C(C)C1 + [H],98.9
C-H,C[C]1CCC(=O)C(C)C1 + [H],97.5
C-H,CC1C[CH]C(=O)C(C)C1 + [H],91.9
C-C,[CH3] + CC1C[CH]CCC1=O,89.5
C-H,C[C]1CC(C)CCC1=O + [H],87.7
C-C,CC1C[CH]C(=O)CC1 + [CH3],81.5